Reaction energies, computed (gas phase, 298.15 K, ±0.03 eV):

| reaction | type | ΔH (eV) |
| --- | --- | --- |
| NC(=O)c1nocc1F + O (water) = N (ammonia) + O=C(O)c1nocc1F | hydrolysis of the C(=O)-N bond | 0.241 |
| NC(=O)c1nocc1F + ClCl (chlorine) = NC(=O)c1noc(Cl)c1F + Cl (hydrogen chloride) | chlorination of the aromatic ring | -1.065 |
| NC(=O)c1nocc1F + O[N+](=O)[O-] (nitric acid) = NC(=O)c1noc([N+](=O)[O-])c1F + O (water) | nitration of the aromatic ring with nitric acid | -0.743 |